Calculated electron affinities of radicals (gas phase, 298.15 K, ±0.6 kcal/mol)

radical: anion; electron affinity (kcal/mol)
CN(C)c1cc2ccc(C([O])=O)cc2o1: CN(C)c1cc2ccc(C(=O)[O-])cc2o1; 80.1